## Geometry and vibrations of CN([C@H]1CCCO1)[C@H]1NCCC[C@H]1SCC(N)=O, C12H23N3O2S (calculated, gas phase, Å, at the energy minimum)

41
CN([C@H]1CCCO1)[C@H]1NCCC[C@H]1SCC(N)=O C12H23N3O2S
C -1.2287 1.4245 -1.3504
N -0.2482 0.9498 -0.3785
C -0.1787 1.8585 0.7522
C -1.3225 1.8325 1.7726
C -0.6073 2.1928 3.0689
C 0.7195 1.4758 2.8825
O 1.0080 1.5623 1.4855
C -0.3891 -0.4560 0.0211
N -1.7592 -0.9395 -0.0925
C -1.8907 -2.2967 0.4409
C -0.9375 -3.2933 -0.2093
C 0.4962 -2.7853 -0.1079
C 0.6413 -1.3649 -0.6651
S 0.5027 -1.4507 -2.4777
C 1.3787 0.0323 -3.0535
C 2.7435 0.2230 -2.4164
N 2.7331 1.0599 -1.3463
O 3.7474 -0.3047 -2.8545
H -1.2480 0.7578 -2.2099
H -0.9251 2.4139 -1.6932
H -2.2417 1.4895 -0.9428
H -0.0794 2.8618 0.3241
H -2.1155 2.5273 1.5058
H -1.7525 0.8319 1.8211
H -0.4444 3.2689 3.1325
H -1.1373 1.8701 3.9625
H 0.6404 0.4240 3.1749
H 1.5462 1.9276 3.4259
H -0.1326 -0.5073 1.0845
H -2.0071 -0.9650 -1.0769
H -1.6913 -2.2478 1.5158
H -2.9274 -2.6096 0.3200
H -1.0262 -4.2688 0.2717
H -1.2134 -3.4255 -1.2587
H 0.7876 -2.7550 0.9469
H 1.1907 -3.4516 -0.6177
H 1.6403 -0.9985 -0.4339
H 1.5321 -0.1476 -4.1149
H 0.7633 0.9174 -2.9173
H 1.8524 1.2438 -0.8826
H 3.5803 1.1222 -0.8093

Vibrational wavenumbers, cm⁻¹: 43, 54, 57, 69, 84, 89, 132, 136, 149, 181, 204, 216, 238, 252, 284, 288, 317, 348, 375, 420, 430, 488, 504, 521, 552, 554, 570, 585, 642, 666, 679, 725, 733, 792, 817, 849, 868, 881, 884, 888, 898, 917, 925, 949, 951, 962, 982, 1012, 1048, 1075, 1080, 1092, 1112, 1117, 1125, 1139, 1143, 1166, 1180, 1195, 1209, 1216, 1226, 1255, 1259, 1264, 1268, 1284, 1308, 1320, 1335, 1345, 1357, 1363, 1370, 1377, 1391, 1392, 1397, 1413, 1431, 1460, 1468, 1486, 1486, 1495, 1498, 1501, 1508, 1511, 1537, 1540, 1628, 1768, 3005, 3009, 3011, 3017, 3019, 3026, 3032, 3060, 3070, 3080, 3082, 3086, 3090, 3092, 3097, 3108, 3119, 3124, 3131, 3150, 3483, 3483, 3674
Zero-point energy: 226.4 kcal/mol
Entropy at 298.15 K (vibrations below 60 cm^-1 counted as 60): 573.1 J/(mol K)
Rotational constants (GHz): 0.481, 0.328, 0.245